Geometry (computed, isolated molecules, Å, at the energy minimum):

33
C15H15NO2
H 1.177 -2.962 -0.023
H 2.871 1.378 -1.644
H 0.691 0.836 -2.668
H -0.426 2.758 -0.580
H 2.051 1.596 1.655
C 1.961 1.522 -1.057
C -2.322 -1.349 -1.170
C -0.561 2.016 -1.369
O -1.560 0.090 3.216
H 1.526 -1.116 -1.609
C 1.373 -1.965 0.349
C 1.672 -0.448 2.188
H -1.215 2.465 -2.119
C -2.365 -1.584 0.198
H -0.947 1.308 1.271
C 1.416 -1.730 1.722
H -2.769 -2.493 0.613
H 1.702 -0.252 3.251
H 1.247 -2.539 2.419
C -1.762 -0.176 -1.663
C 1.573 -0.922 -0.545
H -2.718 -2.087 -1.853
O -2.196 -1.951 2.876
H -1.718 -0.016 -2.733
C -1.866 -0.601 1.037
H 2.101 2.445 -0.489
C -1.242 0.796 -0.806
C -1.328 0.585 0.566
N -1.878 -0.837 2.485
C 1.805 0.377 -0.088
H 1.047 2.547 -2.689
C 1.867 0.595 1.286
C 0.793 1.716 -2.029

Structure: O=[N+]([O-])c1cccc(CCCc2ccccc2)c1

32
C12H20
H -6.034 -1.098 -0.527
C 2.082 1.461 0.803
C 1.902 0.144 0.047
H -0.358 0.450 1.760
C -3.923 -0.367 -0.139
H -2.283 -1.097 1.887
C -5.044 -0.759 -0.347
C -0.338 -0.474 1.174
C -0.380 0.784 -0.977
C -1.813 0.325 -1.225
C 2.619 -0.967 0.819
H -1.811 -0.605 -1.800
H 2.424 -0.635 -1.915
H 3.692 -0.774 0.839
C -2.549 0.076 0.094
C 2.579 0.267 -1.320
H 2.461 -1.937 0.344
H -2.586 1.021 0.647
H 3.145 1.678 0.917
H 1.646 1.416 1.802
H 1.631 2.297 0.270
H 0.404 -1.177 -0.694
H -0.402 1.747 -0.458
H 2.205 1.118 -1.887
H -2.354 1.065 -1.816
H 0.178 -1.221 1.776
H 2.279 -1.034 1.851
C -1.771 -0.938 0.937
H 3.654 0.405 -1.193
H -1.770 -1.896 0.410
C 0.409 -0.228 -0.140
H 0.107 0.951 -1.937

Structure: C#C[C@@H]1CC[C@@H](C(C)(C)C)CC1

33
C12H17F3O
H -0.978 -1.477 0.015
H -1.136 2.859 -2.346
H -1.545 2.813 -0.622
C 2.250 -3.345 0.540
H -0.850 0.389 -2.342
F 3.248 -2.960 1.347
C -3.052 1.758 -1.815
H 0.618 0.052 4.086
C -2.652 0.439 -1.119
C -1.172 0.806 -1.383
C 0.936 -1.435 0.964
H -0.507 -1.553 2.614
H -3.238 1.602 -2.876
C 0.002 -1.029 -0.164
H 2.679 2.550 -0.251
H -3.032 -0.494 -1.529
C -0.140 0.487 -0.312
H -2.868 0.474 -0.050
C 1.172 1.129 -0.650
C 1.741 2.108 0.053
H -3.876 2.327 -1.390
C -1.617 2.273 -1.568
H 1.921 -0.991 0.819
F 2.214 -4.666 0.531
C 0.421 -1.075 2.318
H 1.666 0.762 -1.546
H -0.497 0.908 0.634
H 0.387 -1.450 -1.095
H 1.274 2.494 0.950
C 1.029 -0.206 3.121
F 2.588 -2.929 -0.692
H 1.956 0.270 2.828
O 1.061 -2.888 0.929

Structure: C=C[C@H](C[C@@H](C=C)C1CCC1)OC(F)(F)F

33
C12H17F3O
O 0.068 2.206 0.613
C -0.541 3.143 -0.115
H 0.898 -0.045 1.382
C -0.927 -2.074 1.636
H 0.445 -2.631 0.038
H -2.494 -2.028 -0.521
F -1.165 2.636 -1.190
C 1.016 0.047 0.300
C -1.859 -3.227 1.200
H 1.944 -0.466 0.034
H -1.505 0.398 -2.622
H 1.765 3.425 1.924
C -1.709 -2.738 -0.257
C 2.622 2.972 1.447
H 0.985 -1.326 -2.165
C -0.157 -0.616 -0.423
H -1.382 -4.195 1.344
C -0.634 -0.198 -2.856
H -1.051 -0.002 -0.277
H -1.497 -1.181 1.898
H 3.604 3.284 1.768
H -0.391 -0.339 -3.900
H -1.626 -3.482 -1.046
C 0.113 -0.735 -1.893
F -1.453 3.731 0.643
H -0.197 -2.272 2.417
F 0.293 4.081 -0.574
C 1.178 1.525 -0.019
C -0.430 -1.987 0.174
H 3.356 1.619 0.026
C 2.481 2.060 0.490
H 1.108 1.673 -1.100
H -2.859 -3.258 1.625

Structure: C=C[C@@H](C[C@@H](C=C)C1CCC1)OC(F)(F)F